Distorted molecules, computed forces (kJ/mol/nm, ±9) and positions (nm). Atoms in the order of the SMILES, hydrogens last

**CC(C)(C)[C@H](O)CC1CCC1**

Energy above the relaxed shape: 52.4 kJ/mol

Forces:
C1 -1711 1541 -1513
C2 1751 2028 1400
C3 -2142 338 1106
C4 -44 345 -908
C5 -777 -1901 -1756
O6 1458 -307 122
C7 1280 1821 412
C8 -1263 -2037 566
C9 -49 1206 429
C10 1289 -329 -286
C11 -3 855 -18
H12 1183 -869 104
H13 -207 -418 -77
H14 117 -628 1183
H15 1157 -625 -118
H16 454 216 -89
H17 84 -320 -807
H18 -868 -685 0
H19 79 -190 124
H20 354 -79 -1
H21 233 446 1016
H22 -1412 713 272
H23 -240 -221 133
H24 -378 -859 -732
H25 613 472 95
H26 -375 -176 -213
H27 910 281 -560
H28 -147 -572 -49
H29 -1325 117 382
H30 -108 -160 -109
H31 90 -5 -107

Positions:
C1 0.2518 -0.0527 0.0205
C2 0.1286 -0.1484 0.0383
C3 0.1545 -0.2197 0.1704
C4 0.1273 -0.2457 -0.0738
C5 0.0029 -0.0607 0.0521
O6 -0.1044 -0.1555 0.0761
C7 -0.0331 0.0174 -0.0727
C8 -0.1499 0.1117 -0.0540
C9 -0.1843 0.2149 -0.1577
C10 -0.2273 0.3114 -0.0414
C11 -0.1444 0.2191 0.0543
H12 0.3426 -0.1049 0.0262
H13 0.2558 0.0302 0.0933
H14 0.2481 -0.0029 -0.0822
H15 0.2452 -0.2730 0.1698
H16 0.0718 -0.2906 0.1906
H17 0.1552 -0.1506 0.2587
H18 0.0438 -0.3102 -0.0648
H19 0.1209 -0.1941 -0.1704
H20 0.2162 -0.3070 -0.0731
H21 0.0121 0.0082 0.1323
H22 -0.1808 -0.1047 0.0913
H23 0.0533 0.0826 -0.0977
H24 -0.0449 -0.0443 -0.1577
H25 -0.2429 0.0496 -0.0400
H26 -0.2547 0.1924 -0.2356
H27 -0.0960 0.2541 -0.2016
H28 -0.2016 0.4186 -0.0466
H29 -0.3300 0.2967 -0.0247
H30 -0.1837 0.2007 0.1543
H31 -0.0431 0.2576 0.0665

**C[Si](C)(C)C[C@](N)(O)CN**

Energy above the relaxed shape: 50.5 kJ/mol

Forces:
C1 -1756 -2657 -581
Si2 -37 -193 -1
C3 -15 12 -13
C4 -57 31 -33
C5 -17 4 11
C6 8 16 7
N7 3 -3 6
O8 -3 4 6
C9 -18 -19 -18
N10 -3 11 4
H11 -121 -148 -70
H12 -138 -134 -27
H13 2090 3070 693
H14 0 9 -5
H15 22 -2 12
H16 -2 -1 -1
H17 4 -18 -1
H18 9 12 4
H19 4 -3 12
H20 3 10 2
H21 5 -1 0
H22 -1 -10 -4
H23 5 8 -3
H24 -4 3 -6
H25 2 -4 5
H26 16 5 6
H27 -4 -8 -9
H28 6 4 3

Positions:
C1 -0.2497 0.0803 0.0629
Si2 -0.0839 0.0327 0.1339
C3 -0.1099 -0.0577 0.2957
C4 0.0161 0.1875 0.1670
C5 0.0056 -0.0886 0.0200
C6 0.0722 -0.0329 -0.1047
N7 0.2002 0.0264 -0.0700
O8 -0.0179 0.0614 -0.1628
C9 0.0982 -0.1426 -0.2076
N10 0.1574 -0.0834 -0.3279
H11 -0.2368 0.1343 -0.0308
H12 -0.3047 0.1436 0.1328
H13 -0.3227 -0.0256 0.0389
H14 -0.1664 -0.1499 0.2807
H15 -0.0149 -0.0841 0.3421
H16 -0.1656 0.0040 0.3666
H17 0.1141 0.1651 0.2095
H18 -0.0369 0.2503 0.2389
H19 0.0297 0.2459 0.0759
H20 -0.0702 -0.1616 -0.0103
H21 0.0806 -0.1433 0.0775
H22 0.1861 0.0982 -0.0001
H23 0.2374 0.0734 -0.1517
H24 0.0150 0.0755 -0.2525
H25 0.1603 -0.2201 -0.1623
H26 0.0019 -0.1861 -0.2344
H27 0.1339 -0.1372 -0.4100
H28 0.2583 -0.0832 -0.3214

**C[Si](C)(C)COC(=N)CCCl**

Energy above the relaxed shape: 752.5 kJ/mol

Forces:
C1 5623 5307 -562
Si2 -610 147 -3631
C3 1418 -9011 -3315
C4 3245 447 5149
C5 791 6213 -1307
O6 -887 -1953 480
C7 4910 -2546 973
N8 -11746 12768 25
C9 -1917 -4818 11965
C10 1832 8498 -10491
Cl11 -258 -1254 -1007
H12 -1678 -1348 -3407
H13 -3832 215 745
H14 -28 -3988 3608
H15 352 1284 -1540
H16 -3157 6799 2367
H17 1147 1201 2521
H18 -2647 -282 -92
H19 403 -630 -723
H20 -1219 -815 -2493
H21 53 -2043 2932
H22 396 -2542 -476
H23 9495 -9285 -1104
H24 -558 -1012 -2295
H25 -448 293 -596
H26 2467 -1317 1363
H27 -3145 -323 913

Positions:
C1 -0.1012 -0.1874 -0.0854
Si2 -0.1566 -0.0212 -0.0200
C3 -0.3367 -0.0356 0.0261
C4 -0.1367 0.1167 -0.1743
C5 -0.0751 0.0353 0.1298
O6 0.0654 0.0826 0.1068
C7 0.1543 -0.0155 0.1130
N8 0.1485 -0.1354 0.1629
C9 0.3044 0.0438 0.0724
C10 0.2978 0.1116 -0.0360
Cl11 0.2666 0.0152 -0.1807
H12 -0.1299 -0.2163 -0.1758
H13 0.0421 -0.1793 -0.1135
H14 -0.0904 -0.2535 -0.0150
H15 -0.3537 -0.1160 0.1097
H16 -0.3683 0.0462 0.0585
H17 -0.3943 -0.0769 -0.0740
H18 -0.0189 0.1297 -0.1895
H19 -0.1796 0.2105 -0.1300
H20 -0.1916 0.0802 -0.2512
H21 -0.0871 -0.0181 0.2137
H22 -0.1192 0.1460 0.1535
H23 0.2024 -0.1990 0.1583
H24 0.3297 0.1095 0.1716
H25 0.3768 -0.0390 0.0836
H26 0.2091 0.1912 -0.0558
H27 0.4128 0.1543 -0.0671

**C#CC[C@H](C=O)CC**

Energy above the relaxed shape: 548.2 kJ/mol

Forces:
C1 -4443 748 -10758
C2 4303 961 4741
C3 -3135 -2547 67
C4 -358 -370 7683
C5 -5931 1015 -11781
O6 5253 -886 2687
C7 3633 5878 1735
C8 -4893 -2899 -5201
H9 787 -466 4587
H10 1777 -2465 147
H11 2629 3063 2
H12 -460 -999 691
H13 -1462 473 1963
H14 559 -813 -974
H15 111 -46 272
H16 308 -600 2183
H17 -1190 359 895
H18 2510 -404 1061

Positions:
C1 0.0075 0.0622 0.3152
C2 -0.0557 0.0702 0.1992
C3 -0.0777 0.1102 0.0555
C4 0.0419 0.0739 -0.0521
C5 -0.0058 0.0962 -0.1729
O6 -0.1280 0.1206 -0.2192
C7 0.0889 -0.0791 -0.0364
C8 0.0080 -0.1906 -0.0331
H9 0.0228 0.0574 0.4111
H10 -0.1396 0.2133 0.0436
H11 -0.1790 0.0080 0.0328
H12 0.1289 0.1458 -0.0467
H13 0.0741 0.0792 -0.2642
H14 0.1689 -0.0766 -0.1063
H15 0.1436 -0.0715 0.0578
H16 -0.0809 -0.1917 0.0247
H17 0.0702 -0.2800 -0.0593
H18 -0.0778 -0.1807 -0.1274